Electron affinities of radicals, computed (isolated molecules, 298.15 K, from a machine-learned potential, ±0.5 kcal/mol)

radical: anion; electron affinity (kcal/mol)
[C]#CC=CC(C=O)P(C)C: [C-]#CC=CC(C=O)P(C)C; 77.7
C#CC=C[C](C=O)P(C)C: C#CC=C[C-](C=O)P(C)C; 56.5
CC(C1CCCC[N]C1)n1cccn1: CC(C1CCCC[N-]C1)n1cccn1; 23.9
O=C[C]1CCC(Cl)CC1: O=C[C-]1CCC(Cl)CC1; 43.7
COc1csc(C(=O)Nc2nnoc2[S])n1: COc1csc(C(=O)Nc2nnoc2[S-])n1; 76.0
COP(=O)(OC)OC1CCCC1C([NH])=O: COP(=O)(OC)OC1CCCC1C([NH-])=O; 70.9
NCC(C[O])CC1CC1: NCC(C[O-])CC1CC1; 50.2
[CH2]S(=O)(=O)c1cccc2ccc(C3CC3)cc12: [CH2-]S(=O)(=O)c1cccc2ccc(C3CC3)cc12; 56.5
O=C[C]1NC(=O)C1CF: O=C[C-]1NC(=O)C1CF; 45.5
O=CC1[N]C(=O)C1CF: O=CC1[N-]C(=O)C1CF; 77.5
O=CC1NC(=O)[C]1CF: O=CC1NC(=O)[C-]1CF; 62.8